Conformers (computed, gas phase, atoms numbered as in the SMILES, hydrogens last, ±0.4 kJ/mol)

CC1(S(=O)(=O)NC(F)(F)c2cnccn2)CCC1

conformer: shape | energy above the lowest (kJ/mol)
1: C1-C2-S3-O4 -172°; C2-S3-N6-C7 -102°; S3-N6-C7-F8 178°; N6-C7-C10-C11 136° | 0.00
2: C1-C2-S3-O4 178°; C2-S3-N6-C7 -114°; S3-N6-C7-F8 65°; N6-C7-C10-C11 136° | 1.61
3: C1-C2-S3-O4 -56°; C2-S3-N6-C7 113°; S3-N6-C7-F8 64°; N6-C7-C10-C11 111° | 1.89
4: C1-C2-S3-O4 167°; C2-S3-N6-C7 68°; S3-N6-C7-F8 -62°; N6-C7-C10-C11 -156° | 2.91
5: C1-C2-S3-O4 -56°; C2-S3-N6-C7 68°; S3-N6-C7-F8 -73°; N6-C7-C10-C11 66° | 5.00

C[C@@]1(S(=O)(=O)Nc2cnccn2)CCCCS1

1: C1-C2-S3-O4 57°; C2-S3-N6-C7 79°; S3-N6-C7-C8 46°; C1 on C2 equatorial; S3 on C2 axial | 0.00
2: C1-C2-S3-O4 179°; C2-S3-N6-C7 73°; S3-N6-C7-C8 44°; C1 on C2 equatorial; S3 on C2 axial | 8.96
3: C1-C2-S3-O4 -52°; C2-S3-N6-C7 102°; S3-N6-C7-C8 -22°; C1 on C2 equatorial; S3 on C2 axial | 11.21
4: C1-C2-S3-O4 -72°; C2-S3-N6-C7 67°; S3-N6-C7-C8 49°; C1 on C2 axial; S3 on C2 equatorial | 15.02

CC1(S(=O)(=O)Nc2cnncn2)CCCCCC1

1: C1-C2-S3-O4 -176°; C2-S3-N6-C7 92°; S3-N6-C7-C8 0° | 0.00
2: C1-C2-S3-O4 -179°; C2-S3-N6-C7 84°; S3-N6-C7-C8 16° | 0.03
3: C1-C2-S3-O4 171°; C2-S3-N6-C7 90°; S3-N6-C7-C8 6° | 7.37
4: C1-C2-S3-O4 64°; C2-S3-N6-C7 89°; S3-N6-C7-C8 10° | 7.53
5: C1-C2-S3-O4 -176°; C2-S3-N6-C7 89°; S3-N6-C7-C8 7° | 7.82

C[C@@]1(S(C)(=O)=O)C[C@H](C#N)SCCN1

1: C1-C2-S3-C4 -58° | 0.00
2: C1-C2-S3-C4 55° | 0.30
3: C1-C2-S3-C4 54° | 5.60
4: C1-C2-S3-C4 -60° | 6.89
5: C1-C2-S3-C4 -58° | 7.31

C[C@@]1(S(C)(=O)=O)C[C@@H](C(=O)Oc2ccnnc2)N[C@H](S(N)(=O)=O)C1

1: C1-C2-S3-C4 -177°; C7-C8-C9-O10 131°; C8-C9-O11-C12 -179°; C9-O11-C12-C13 46°; N18-C19-S20-N21 166°; C1 on C2 axial; S3 on C2 equatorial; C9 on C8 axial; S20 on C19 equatorial | 0.00
2: C1-C2-S3-C4 -178°; C7-C8-C9-O10 129°; C8-C9-O11-C12 180°; C9-O11-C12-C13 -131°; N18-C19-S20-N21 166°; C1 on C2 axial; S3 on C2 equatorial; C9 on C8 axial; S20 on C19 equatorial | 0.70
3: C1-C2-S3-C4 -65°; C7-C8-C9-O10 130°; C8-C9-O11-C12 180°; C9-O11-C12-C13 -135°; N18-C19-S20-N21 52°; C1 on C2 axial; S3 on C2 equatorial; C9 on C8 axial; S20 on C19 equatorial | 1.38
4: C1-C2-S3-C4 -65°; C7-C8-C9-O10 127°; C8-C9-O11-C12 -180°; C9-O11-C12-C13 125°; N18-C19-S20-N21 166°; C1 on C2 axial; S3 on C2 equatorial; C9 on C8 axial; S20 on C19 equatorial | 4.13
5: C1-C2-S3-C4 58°; C7-C8-C9-O10 132°; C8-C9-O11-C12 -176°; C9-O11-C12-C13 -126°; N18-C19-S20-N21 51°; C1 on C2 axial; S3 on C2 equatorial; C9 on C8 axial; S20 on C19 equatorial | 6.90

C[C@@]1(S(C)(=O)=O)C[C@H](CCO)CS1

1: C1-C2-S3-C4 -63°; C7-C8-C9-C10 59°; C8-C9-C10-O11 57°; C9-C10-O11-H27 177° | 0.00
2: C1-C2-S3-C4 -63°; C7-C8-C9-C10 179°; C8-C9-C10-O11 -57°; C9-C10-O11-H27 -177° | 0.74
3: C1-C2-S3-C4 -63°; C7-C8-C9-C10 177°; C8-C9-C10-O11 -58°; C9-C10-O11-H27 -66° | 2.31
4: C1-C2-S3-C4 -62°; C7-C8-C9-C10 61°; C8-C9-C10-O11 175°; C9-C10-O11-H27 175° | 4.41
5: C1-C2-S3-C4 -171°; C7-C8-C9-C10 170°; C8-C9-C10-O11 67°; C9-C10-O11-H27 178° | 5.28